**Computed bonds broken and formed (isolated molecules, 298.15 K, bond dissociation enthalpies in kJ/mol, from a machine-learned potential, ±1.8 kJ/mol)**

C#CCC#[N+][O-] + F (hydrogen fluoride) -> C#CF (fluoroacetylene) + CC#[N+][O-]: ΔH 103.4 kJ/mol
  broken: C-C in C#CCC#[N+][O-] 448.6, F-H in F (hydrogen fluoride) 570.3
  formed: C-F in C#CF (fluoroacetylene) 542.4, C-H in CC#[N+][O-] 373.1